# Calculated acidities (isolated molecules, 298.15 K, from a machine-learned potential, ±0.5 kcal/mol)

## CC(=O)NC(=O)CC(=O)O

ion formed	atom	deprotonation enthalpy (kcal/mol)
CC(=O)NC(=O)CC(=O)[O-]	O	324.1
CC(=O)NC(=O)[CH-]C(=O)O	C	326.9
CC(=O)[N-]C(=O)CC(=O)O	N	328.8
[CH2-]C(=O)NC(=O)CC(=O)O	C	346.5

## O=C(C[SiH3])Oc1ccccc1

ion formed	atom	deprotonation enthalpy (kcal/mol)
O=C([CH-][SiH3])Oc1ccccc1	C	348.9

## NS(=O)(=O)C1CNCS1

ion formed	atom	deprotonation enthalpy (kcal/mol)
[NH-]S(=O)(=O)C1CNCS1	N	336.1
NS(=O)(=O)[C-]1CNCS1	C	359.9

## C=CCCCCCC#N

ion formed	atom	deprotonation enthalpy (kcal/mol)
C=CCCCC[CH-]C#N	C	373.9

## CC(=O)ON=CN

ion formed	atom	deprotonation enthalpy (kcal/mol)
CC(=O)ON=C[NH-]	N	351.7
[CH2-]C(=O)ON=CN	C	371.9

## NCc1cccc(S(=O)(=O)NCS)c1

ion formed	atom	deprotonation enthalpy (kcal/mol)
NCc1cccc(S(=O)(=O)NC[S-])c1	S	331.1
NCc1cccc(S(=O)(=O)[N-]CS)c1	N	334.8
[NH-]Cc1cccc(S(=O)(=O)NCS)c1	N	378.1

## COCNS(=O)(=O)CSC

ion formed	atom	deprotonation enthalpy (kcal/mol)
COC[N-]S(=O)(=O)CSC	N	340.4
COCNS(=O)(=O)[CH-]SC	C	354.2

## CCCSCS

ion formed	atom	deprotonation enthalpy (kcal/mol)
CCCSC[S-]	S	345.4